Enthalpies of isomers (computed, isolated molecules, 298.15 K)

C8H8O2S (±0.5 kcal/mol):

isomer	relative enthalpy (kcal/mol)
CSc1cccc(C(=O)O)c1	0.0
COC(=O)c1cccc(S)c1	9.2
CC(=O)Oc1ccc(S)cc1	10.2
C=Cc1ccc(OC(C)=O)s1	30.0
C[S@](=O)c1cccc(C=O)c1	37.3

C9H11F3O (±0.2 kcal/mol):

isomer	relative enthalpy (kcal/mol)
CC[C@@H]1C=C[C@@H](OC(F)(F)F)C=C1	0.0
CC[C@@H]1C=C[C@H](OC(F)(F)F)C=C1	0.1